**Computed conformers (gas phase, atoms numbered as in the SMILES, hydrogens last, from a machine-learned potential, ±0.1 kcal/mol)**

C=CCC(=O)O[C@H](C#N)C=C

{"conformer": "1", "shape": "C1-C2-C3-C4 -127°; C2-C3-C4-O5 -11°; C3-C4-O6-C7 178°; C4-O6-C7-C8 -78°; O6-C7-C10-C11 124°", "energy_above_the_lowest_kcal_per_mol": 0.00}
{"conformer": "2", "shape": "C1-C2-C3-C4 128°; C2-C3-C4-O5 18°; C3-C4-O6-C7 -178°; C4-O6-C7-C8 -154°; O6-C7-C10-C11 117°", "energy_above_the_lowest_kcal_per_mol": 0.03}
{"conformer": "3", "shape": "C1-C2-C3-C4 -128°; C2-C3-C4-O5 -18°; C3-C4-O6-C7 -179°; C4-O6-C7-C8 -151°; O6-C7-C10-C11 -113°", "energy_above_the_lowest_kcal_per_mol": 0.42}
{"conformer": "4", "shape": "C1-C2-C3-C4 -128°; C2-C3-C4-O5 -5°; C3-C4-O6-C7 -178°; C4-O6-C7-C8 -149°; O6-C7-C10-C11 -112°", "energy_above_the_lowest_kcal_per_mol": 0.44}
{"conformer": "5", "shape": "C1-C2-C3-C4 -129°; C2-C3-C4-O5 -16°; C3-C4-O6-C7 177°; C4-O6-C7-C8 -78°; O6-C7-C10-C11 -121°", "energy_above_the_lowest_kcal_per_mol": 0.55}

C=CCC(=O)O[C@H](C=C)C(=O)OC

{"conformer": "1", "shape": "C1-C2-C3-C4 129°; C2-C3-C4-O5 17°; C3-C4-O6-C7 -175°; C4-O6-C7-C8 -176°; O6-C7-C8-C9 129°", "energy_above_the_lowest_kcal_per_mol": 0.00}
{"conformer": "2", "shape": "C1-C2-C3-C4 -127°; C2-C3-C4-O5 -8°; C3-C4-O6-C7 -177°; C4-O6-C7-C8 -170°; O6-C7-C8-C9 -3°", "energy_above_the_lowest_kcal_per_mol": 0.12}
{"conformer": "3", "shape": "C1-C2-C3-C4 -128°; C2-C3-C4-O5 -8°; C3-C4-O6-C7 -179°; C4-O6-C7-C8 -177°; O6-C7-C8-C9 131°", "energy_above_the_lowest_kcal_per_mol": 0.27}
{"conformer": "4", "shape": "C1-C2-C3-C4 -121°; C2-C3-C4-O5 -83°; C3-C4-O6-C7 -174°; C4-O6-C7-C8 -177°; O6-C7-C8-C9 129°", "energy_above_the_lowest_kcal_per_mol": 0.77}
{"conformer": "5", "shape": "C1-C2-C3-C4 129°; C2-C3-C4-O5 17°; C3-C4-O6-C7 -175°; C4-O6-C7-C8 -171°; O6-C7-C8-C9 -120°", "energy_above_the_lowest_kcal_per_mol": 0.92}

C=CCC(=O)O[C@H](C=C)C(C)(C)C

{"conformer": "1", "shape": "C1-C2-C3-C4 128°; C2-C3-C4-O5 8°; C3-C4-O6-C7 178°; C4-O6-C7-C8 -89°; O6-C7-C8-C9 116°", "energy_above_the_lowest_kcal_per_mol": 0.00}
{"conformer": "2", "shape": "C1-C2-C3-C4 -118°; C2-C3-C4-O5 114°; C3-C4-O6-C7 176°; C4-O6-C7-C8 -88°; O6-C7-C8-C9 118°", "energy_above_the_lowest_kcal_per_mol": 0.09}
{"conformer": "3", "shape": "C1-C2-C3-C4 -130°; C2-C3-C4-O5 -20°; C3-C4-O6-C7 177°; C4-O6-C7-C8 -120°; O6-C7-C8-C9 125°", "energy_above_the_lowest_kcal_per_mol": 0.10}
{"conformer": "4", "shape": "C1-C2-C3-C4 -118°; C2-C3-C4-O5 -81°; C3-C4-O6-C7 -176°; C4-O6-C7-C8 -123°; O6-C7-C8-C9 -4°", "energy_above_the_lowest_kcal_per_mol": 0.23}
{"conformer": "5", "shape": "C1-C2-C3-C4 125°; C2-C3-C4-O5 57°; C3-C4-O6-C7 177°; C4-O6-C7-C8 -95°; O6-C7-C8-C9 -4°", "energy_above_the_lowest_kcal_per_mol": 0.34}

C=CCC(=O)O[C@H](C=C)C1CCC1

{"conformer": "1", "shape": "C1-C2-C3-C4 -129°; C2-C3-C4-O5 -23°; C3-C4-O6-C7 176°; C4-O6-C7-C8 -86°; O6-C7-C8-C9 119°", "energy_above_the_lowest_kcal_per_mol": 0.00}
{"conformer": "2", "shape": "C1-C2-C3-C4 -129°; C2-C3-C4-O5 -19°; C3-C4-O6-C7 178°; C4-O6-C7-C8 -137°; O6-C7-C8-C9 128°", "energy_above_the_lowest_kcal_per_mol": 0.22}
{"conformer": "3", "shape": "C1-C2-C3-C4 127°; C2-C3-C4-O5 11°; C3-C4-O6-C7 -179°; C4-O6-C7-C8 -141°; O6-C7-C8-C9 126°", "energy_above_the_lowest_kcal_per_mol": 0.31}
{"conformer": "4", "shape": "C1-C2-C3-C4 -128°; C2-C3-C4-O5 -15°; C3-C4-O6-C7 179°; C4-O6-C7-C8 -137°; O6-C7-C8-C9 1°", "energy_above_the_lowest_kcal_per_mol": 0.36}
{"conformer": "5", "shape": "C1-C2-C3-C4 -130°; C2-C3-C4-O5 -31°; C3-C4-O6-C7 177°; C4-O6-C7-C8 -135°; O6-C7-C8-C9 125°", "energy_above_the_lowest_kcal_per_mol": 0.56}